# Conformers, computed (isolated molecules, atoms numbered as in the SMILES, hydrogens last, from a machine-learned potential, ±0.4 kJ/mol)

## CO/C(CC1CCC1)=N\C[N+](=O)[O-]

conformer	shape	ΔE (kJ/mol)
1	C1-O2-C3-C4 -11°; O2-C3-C4-C5 179°; C3-C4-C5-C6 -71°; C3-N9-C10-N11 -69°; N9-C10-N11-O12 -3°	0.0
2	C1-O2-C3-C4 -9°; O2-C3-C4-C5 -88°; C3-C4-C5-C6 43°; C3-N9-C10-N11 70°; N9-C10-N11-O12 7°	0.1
3	C1-O2-C3-C4 -12°; O2-C3-C4-C5 -173°; C3-C4-C5-C6 71°; C3-N9-C10-N11 -68°; N9-C10-N11-O12 177°	0.1
4	C1-O2-C3-C4 -11°; O2-C3-C4-C5 -84°; C3-C4-C5-C6 -68°; C3-N9-C10-N11 72°; N9-C10-N11-O12 180°	0.8
5	C1-O2-C3-C4 0°; O2-C3-C4-C5 178°; C3-C4-C5-C6 -175°; C3-N9-C10-N11 -179°; N9-C10-N11-O12 -91°	2.8

## COc1nc2nccnc2cc1NC[C@H]1CCOC1

conformer	shape	ΔE (kJ/mol)
1	C1-O2-C3-N4 1°; C11-C12-N13-C14 15°; C12-N13-C14-C15 69°; N13-C14-C15-C16 63°	0.0
2	C1-O2-C3-N4 1°; C11-C12-N13-C14 16°; C12-N13-C14-C15 69°; N13-C14-C15-C16 64°	2.4
3	C1-O2-C3-N4 0°; C11-C12-N13-C14 -14°; C12-N13-C14-C15 -178°; N13-C14-C15-C16 -178°	2.5
4	C1-O2-C3-N4 0°; C11-C12-N13-C14 -16°; C12-N13-C14-C15 -69°; N13-C14-C15-C16 -177°	2.6
5	C1-O2-C3-N4 2°; C11-C12-N13-C14 -16°; C12-N13-C14-C15 101°; N13-C14-C15-C16 -52°	5.0

## CCO[C@]1(S(C)(=O)=O)CCC[C@@H](Br)C1

conformer	shape	ΔE (kJ/mol)
1	C1-C2-O3-C4 -174°; C2-O3-C4-S5 80°; O3-C4-S5-C6 53°; O3 on C4 axial; S5 on C4 equatorial; Br13 on C12 equatorial	0.0
2	C1-C2-O3-C4 173°; C2-O3-C4-S5 -80°; O3-C4-S5-C6 -51°; O3 on C4 axial; S5 on C4 equatorial; Br13 on C12 equatorial	1.2
3	C1-C2-O3-C4 179°; C2-O3-C4-S5 67°; O3-C4-S5-C6 161°; O3 on C4 axial; S5 on C4 equatorial; Br13 on C12 equatorial	15.0
4	C1-C2-O3-C4 -166°; C2-O3-C4-S5 -62°; O3-C4-S5-C6 85°; O3 on C4 axial; S5 on C4 equatorial; Br13 on C12 equatorial	17.8

## NCN1CCC(C(N)=O)CC1

conformer	shape	ΔE (kJ/mol)
1	H12-N1-C2-N3 70°; N1-C2-N3-C4 -70°; C5-C6-C7-N8 -122°; C6-C7-N8-H21 178°; C2 on N3 equatorial; C7 on C6 equatorial	0.0
2	H12-N1-C2-N3 -69°; N1-C2-N3-C4 169°; C5-C6-C7-N8 134°; C6-C7-N8-H21 0°; C2 on N3 equatorial; C7 on C6 equatorial	1.9
3	H12-N1-C2-N3 71°; N1-C2-N3-C4 168°; C5-C6-C7-N8 -66°; C6-C7-N8-H21 4°; C2 on N3 equatorial; C7 on C6 equatorial	4.0
4	H12-N1-C2-N3 60°; N1-C2-N3-C4 -64°; C5-C6-C7-N8 -63°; C6-C7-N8-H21 1°; C2 on N3 equatorial; C7 on C6 equatorial	4.5
5	H12-N1-C2-N3 -170°; N1-C2-N3-C4 68°; C5-C6-C7-N8 -68°; C6-C7-N8-H21 10°; C2 on N3 equatorial; C7 on C6 equatorial	5.5